Geometry and vibrations (calculated, isolated molecules, Å, at the energy minimum)

**CC(=O)N1CCCCCC[C@@H]1S(=O)(=O)Nc1cnoc1, C12H19N3O4S**

Frequencies (harmonic, cm-1): 23, 35, 49, 58, 77, 102, 131, 140, 153, 191, 195, 207, 226, 262, 286, 309, 315, 330, 343, 364, 375, 390, 439, 468, 490, 519, 539, 562, 597, 601, 616, 647, 665, 706, 749, 781, 798, 812, 831, 857, 890, 894, 900, 901, 920, 926, 958, 992, 1012, 1028, 1035, 1050, 1060, 1073, 1126, 1138, 1142, 1157, 1180, 1190, 1213, 1230, 1246, 1258, 1280, 1284, 1293, 1315, 1324, 1372, 1377, 1380, 1385, 1389, 1399, 1399, 1406, 1413, 1418, 1472, 1478, 1484, 1485, 1490, 1494, 1498, 1500, 1510, 1512, 1518, 1669, 1698, 3014, 3019, 3033, 3037, 3042, 3054, 3057, 3069, 3072, 3077, 3084, 3102, 3128, 3143, 3147, 3174, 3272, 3278, 3500
Zero-point energy: 845 kJ/mol
Entropy at 298.15 K (vibrations below 60 cm^-1 counted as 60): 586.7 J/(mol K)
Rotational constants (GHz): 0.534, 0.226, 0.213

39
C12H19N3O4S
O -4.590 2.047 1.204
N -4.434 1.586 2.505
C 1.024 1.281 -1.171
H 1.579 -2.125 -2.145
H 3.014 1.921 -1.675
N 1.224 0.216 -0.351
H -0.168 -3.103 0.163
O 1.324 1.799 1.992
O -0.007 1.947 -1.104
H 1.827 -3.658 -1.348
N -1.034 2.281 1.497
C 2.356 -1.998 -0.132
H -1.685 0.286 -0.298
H 3.367 -2.398 -0.228
H 2.022 -2.297 0.864
H 3.091 -0.249 -1.110
C 1.456 -2.644 -1.189
H 1.725 2.454 -2.767
H 3.037 -0.098 0.642
H -0.750 2.698 0.616
H -1.680 -1.054 0.842
H 2.317 0.782 -2.830
H -3.345 2.679 -0.320
C -3.150 1.605 2.745
S 0.060 1.141 1.933
C -0.925 -1.534 -1.129
C 2.094 1.624 -2.176
C -1.113 -0.572 0.043
H -2.774 1.285 3.700
C -0.043 -2.763 -0.870
O -0.489 0.459 3.063
C -2.416 2.057 1.613
C 2.501 -0.482 -0.230
H 0.626 -0.934 1.226
C 0.218 -0.119 0.630
H -1.921 -1.874 -1.416
H -0.533 -0.984 -1.987
H -0.428 -3.572 -1.493
C -3.376 2.312 0.690

**O=S(=O)(/C=C/c1noc(CSc2ccnnn2)n1)c1ccccc1, C14H11N5O3S2**

Frequencies (harmonic, cm-1): 9, 17, 27, 29, 43, 48, 62, 103, 125, 152, 163, 175, 189, 209, 240, 255, 304, 314, 321, 336, 380, 402, 406, 420, 443, 468, 495, 497, 555, 589, 621, 644, 681, 698, 701, 717, 746, 757, 764, 787, 790, 822, 848, 859, 864, 864, 900, 942, 952, 968, 994, 998, 1005, 1014, 1015, 1016, 1016, 1045, 1063, 1087, 1098, 1114, 1151, 1177, 1184, 1197, 1197, 1201, 1212, 1236, 1290, 1295, 1326, 1345, 1348, 1384, 1413, 1418, 1450, 1480, 1515, 1527, 1554, 1592, 1632, 1633, 1636, 1689, 3076, 3144, 3188, 3198, 3201, 3203, 3205, 3205, 3212, 3215, 3216
Zero-point energy: 642 kJ/mol
Entropy at 298.15 K (vibrations below 60 cm^-1 counted as 60): 633.8 J/(mol K)
Rotational constants (GHz): 0.365, 0.093, 0.090

35
C14H11N5O3S2
C 1.111 0.162 -0.721
S -3.299 -1.475 2.488
H -4.419 -1.356 0.449
H 0.638 0.558 0.167
C 2.272 3.516 -0.690
C 1.818 2.728 -2.943
C 1.900 4.800 -1.072
O 3.156 0.166 -2.304
N -1.219 -2.369 -1.840
H 1.098 -1.190 -2.332
H 1.939 5.606 -0.354
H 1.811 1.915 -3.654
N -0.915 -4.565 2.433
O -2.401 -2.675 -1.162
C -2.114 -2.667 2.961
N -1.418 -1.090 0.014
C -2.432 -1.882 -0.088
H -1.742 -1.804 4.919
H 1.133 4.213 -4.326
C 1.485 5.045 -2.376
C 1.447 4.014 -3.312
H -0.062 -3.632 5.413
H 2.615 3.301 0.312
C 0.586 -0.821 -1.454
C -1.512 -2.588 4.213
O 3.435 0.942 0.053
C -0.683 -1.434 -1.101
H -3.969 -3.036 0.785
N -0.313 -4.553 3.596
N -1.810 -3.637 2.100
C -3.619 -2.008 0.801
S 2.664 0.857 -1.150
H 1.195 6.045 -2.668
C 2.224 2.494 -1.632
C -0.601 -3.580 4.478

**O=S(=O)(/C=C\c1noc(CSc2ccnnn2)n1)c1ccccc1, C14H11N5O3S2**

Frequencies (harmonic, cm-1): 16, 25, 31, 43, 46, 52, 80, 90, 123, 135, 165, 182, 200, 215, 242, 272, 314, 321, 331, 344, 389, 397, 410, 426, 439, 484, 501, 519, 586, 592, 620, 649, 672, 683, 701, 705, 744, 751, 760, 769, 776, 790, 795, 849, 865, 874, 884, 951, 963, 980, 982, 1004, 1006, 1008, 1014, 1019, 1023, 1046, 1056, 1093, 1100, 1114, 1146, 1164, 1178, 1188, 1190, 1196, 1203, 1257, 1300, 1329, 1344, 1351, 1365, 1376, 1406, 1415, 1453, 1481, 1513, 1517, 1559, 1585, 1623, 1630, 1635, 1694, 3100, 3170, 3175, 3186, 3190, 3197, 3202, 3202, 3212, 3216, 3222
Zero-point energy: 642 kJ/mol
Entropy at 298.15 K (vibrations below 60 cm^-1 counted as 60): 626.7 J/(mol K)
Rotational constants (GHz): 0.283, 0.214, 0.149

35
C14H11N5O3S2
H -1.938 -0.461 4.798
C -1.012 1.067 3.605
C -2.800 1.461 -0.917
C 2.453 -2.268 -0.006
N -1.075 2.887 -0.428
H -1.524 -2.258 3.118
O -0.983 -3.361 1.000
H -3.768 1.097 -0.604
C -1.200 -1.242 2.945
C -1.429 -0.233 3.873
C -2.152 0.961 -2.023
H 1.584 -3.234 1.643
H 2.249 1.555 -4.103
S -0.276 -2.191 0.570
C 1.656 1.391 -3.207
O -0.482 -1.662 -0.745
C 1.431 -2.585 0.792
N 1.866 -0.149 -1.255
H 0.375 0.587 0.539
C -0.922 1.546 -2.294
C -0.366 1.373 2.410
H -1.200 1.850 4.326
H 3.414 -2.714 0.216
C 2.440 -1.398 -1.186
O 2.837 -0.714 -3.153
S -0.052 1.108 -3.756
H -0.069 2.388 2.192
C -0.128 0.375 1.474
N -2.271 2.419 -0.144
H -2.555 0.161 -2.625
C -0.554 -0.921 1.755
H 1.668 2.271 -2.571
C 2.130 0.196 -2.474
N -0.400 2.474 -1.491
N 3.055 -1.776 -2.276

**C=C[C@@H](C=O)OC(=O)CC#CC, C9H10O3**

Frequencies (harmonic, cm-1): 12, 20, 59, 62, 70, 90, 117, 149, 191, 260, 273, 298, 321, 363, 394, 416, 456, 571, 656, 709, 771, 801, 852, 934, 957, 959, 971, 1011, 1021, 1056, 1060, 1112, 1174, 1193, 1206, 1239, 1274, 1316, 1353, 1387, 1404, 1420, 1456, 1464, 1492, 1493, 1693, 1795, 1823, 2335, 2948, 3051, 3055, 3069, 3097, 3125, 3127, 3151, 3176, 3246
Zero-point energy: 446 kJ/mol
Entropy at 298.15 K (vibrations below 60 cm^-1 counted as 60): 497.3 J/(mol K)
Rotational constants (GHz): 2.358, 0.380, 0.357

22
C9H10O3
H 1.156 -1.434 1.295
C 2.517 0.149 0.996
C -1.928 -0.301 -0.775
C -2.673 -1.280 -1.624
C 4.433 1.783 1.866
C 0.209 0.014 0.105
H 5.143 2.006 1.073
H 3.996 2.719 2.206
C -2.709 -0.053 0.509
H 4.977 1.339 2.697
H -2.679 -2.303 -1.267
H -3.904 -1.656 -3.288
H 1.790 -1.327 -0.328
O -0.022 1.180 0.251
C 1.458 -0.728 0.520
C -3.338 -0.931 -2.722
H -3.665 0.477 0.356
C 3.391 0.880 1.389
H -1.821 0.657 -1.289
H -3.329 0.088 -3.085
O -0.653 -0.853 -0.477
O -2.351 -0.426 1.593

**C=C[C@@H]1CC[C@@H](S(=O)(=O)CC)[C@@H]1C(N)=O, C10H17NO3S**

Frequencies (harmonic, cm-1): 13, 38, 43, 76, 83, 102, 145, 166, 195, 208, 209, 216, 251, 273, 299, 326, 348, 394, 423, 450, 506, 518, 550, 579, 611, 645, 680, 738, 774, 778, 829, 856, 906, 916, 943, 945, 992, 995, 1001, 1030, 1046, 1058, 1083, 1091, 1107, 1125, 1141, 1167, 1184, 1224, 1243, 1269, 1270, 1303, 1311, 1312, 1315, 1324, 1327, 1352, 1371, 1375, 1421, 1443, 1458, 1469, 1491, 1504, 1507, 1512, 1632, 1693, 1754, 3043, 3052, 3054, 3061, 3066, 3080, 3102, 3114, 3119, 3122, 3131, 3139, 3147, 3148, 3236, 3608, 3750
Zero-point energy: 705 kJ/mol
Entropy at 298.15 K (vibrations below 60 cm^-1 counted as 60): 539.3 J/(mol K)
Rotational constants (GHz): 0.887, 0.372, 0.344

32
C10H17NO3S
H -0.545 -4.145 -0.826
S 1.008 -1.672 -0.917
H -1.028 -1.192 0.126
H 1.129 4.546 2.143
C -0.248 -0.569 -0.308
C 1.200 3.777 1.388
H -0.082 0.480 -2.195
C 0.263 2.837 1.265
C -0.807 0.376 -1.385
H 2.059 3.801 0.730
O 1.377 -2.549 0.161
C -0.917 -3.514 -1.629
H -0.149 -1.927 -2.926
C -0.954 1.711 -0.658
C -0.414 0.173 2.080
H 1.168 1.900 -0.406
H -1.742 0.007 -1.801
H -1.299 -4.149 -2.425
H -1.847 1.705 -0.032
H -1.007 2.560 -1.337
H 1.011 -3.215 -2.596
C 0.382 0.314 0.795
C 0.290 1.760 0.230
H -0.591 2.839 1.935
C 0.194 -2.631 -2.169
O 2.024 -0.885 -1.562
H 1.425 0.053 0.978
H -1.748 -2.922 -1.248
H 1.320 0.163 3.195
H -0.159 0.085 4.094
O -1.632 0.108 2.084
N 0.319 0.175 3.217

**C=C[C@@H]1CC[C@@H](S(=O)(=O)CC)[C@H]1C(N)=O, C10H17NO3S**

Frequencies (harmonic, cm-1): 37, 48, 70, 81, 104, 115, 142, 177, 192, 218, 250, 268, 279, 298, 303, 333, 365, 405, 420, 436, 492, 507, 544, 615, 626, 635, 702, 711, 735, 754, 794, 825, 914, 920, 943, 945, 998, 1003, 1011, 1026, 1037, 1070, 1082, 1088, 1106, 1123, 1146, 1162, 1183, 1216, 1257, 1269, 1277, 1282, 1317, 1318, 1322, 1334, 1340, 1352, 1354, 1366, 1417, 1420, 1462, 1466, 1489, 1505, 1507, 1510, 1637, 1685, 1743, 3001, 3052, 3056, 3066, 3067, 3089, 3111, 3115, 3124, 3127, 3138, 3140, 3142, 3152, 3235, 3586, 3727
Zero-point energy: 706 kJ/mol
Entropy at 298.15 K (vibrations below 60 cm^-1 counted as 60): 528.7 J/(mol K)
Rotational constants (GHz): 0.906, 0.440, 0.357

32
C10H17NO3S
H -2.598 0.229 2.808
H -0.835 -0.858 -2.986
C -0.616 -0.638 2.967
C -1.018 0.041 0.212
C 0.653 -0.070 -1.568
H 3.101 -0.193 -2.811
O -1.302 -2.394 1.174
H 0.514 1.400 -3.206
C -0.557 -0.974 -1.939
H -2.581 -1.468 3.299
C -2.066 -0.516 3.397
C 2.413 0.523 -3.244
H 3.010 2.105 0.671
H -1.678 0.662 0.815
H 1.443 -0.693 -1.152
O 0.991 -1.448 1.083
C 1.098 1.462 0.526
H 2.750 1.081 -4.105
H -2.106 -0.200 4.438
H -2.329 0.192 -1.457
H -0.076 -1.378 3.560
N 2.344 1.672 0.058
O 0.748 1.808 1.644
H -0.286 -2.017 -1.786
H -0.075 0.305 2.995
C 1.189 0.687 -2.740
H -0.386 1.700 -0.919
H -2.343 -1.420 -0.734
H 2.614 1.407 -0.872
S -0.418 -1.268 1.320
C 0.110 0.844 -0.444
C -1.708 -0.581 -1.001